**Conformers, calculated (gas phase, atoms numbered as in the SMILES, hydrogens last, from a machine-learned potential, ±0.4 kJ/mol)**

COCOCC(=O)O:

conformer	shape	energy above the lowest (kJ/mol)
1	C1-O2-C3-O4 67°; O2-C3-O4-C5 66°; C3-O4-C5-C6 78°; O4-C5-C6-O7 -6°; C5-C6-O8-H16 179°	0.0
2	C1-O2-C3-O4 74°; O2-C3-O4-C5 64°; C3-O4-C5-C6 -92°; O4-C5-C6-O7 -17°; C5-C6-O8-H16 176°	1.5
3	C1-O2-C3-O4 -68°; O2-C3-O4-C5 -65°; C3-O4-C5-C6 179°; O4-C5-C6-O7 179°; C5-C6-O8-H16 1°; hydrogen bond O8-H···O4 1.93 Å	2.8
4	C1-O2-C3-O4 75°; O2-C3-O4-C5 68°; C3-O4-C5-C6 -82°; O4-C5-C6-O7 150°; C5-C6-O8-H16 -177°	5.3
5	C1-O2-C3-O4 -67°; O2-C3-O4-C5 -65°; C3-O4-C5-C6 179°; O4-C5-C6-O7 -5°; C5-C6-O8-H16 179°	6.6

COCOCC(C)=O:

conformer	shape	energy above the lowest (kJ/mol)
1	C1-O2-C3-O4 -66°; O2-C3-O4-C5 -67°; C3-O4-C5-C6 173°; O4-C5-C6-C7 -18°	0.0
2	C1-O2-C3-O4 67°; O2-C3-O4-C5 64°; C3-O4-C5-C6 173°; O4-C5-C6-C7 -9°	0.0
3	C1-O2-C3-O4 -75°; O2-C3-O4-C5 -62°; C3-O4-C5-C6 91°; O4-C5-C6-C7 -162°	2.7
4	C1-O2-C3-O4 -67°; O2-C3-O4-C5 -69°; C3-O4-C5-C6 -84°; O4-C5-C6-C7 -21°	3.0
5	C1-O2-C3-O4 -80°; O2-C3-O4-C5 -75°; C3-O4-C5-C6 76°; O4-C5-C6-C7 47°	6.1

COCOCC(F)(F)F:

conformer	shape	energy above the lowest (kJ/mol)
1	C1-O2-C3-O4 -66°; O2-C3-O4-C5 -68°; C3-O4-C5-C6 -97°; O4-C5-C6-F7 -59°	0.0
2	C1-O2-C3-O4 67°; O2-C3-O4-C5 64°; C3-O4-C5-C6 -179°; O4-C5-C6-F7 62°	0.0
3	C1-O2-C3-O4 65°; O2-C3-O4-C5 65°; C3-O4-C5-C6 -169°; O4-C5-C6-F7 -179°	0.0
4	C1-O2-C3-O4 179°; O2-C3-O4-C5 65°; C3-O4-C5-C6 170°; O4-C5-C6-F7 -62°	12.3
5	C1-O2-C3-O4 -67°; O2-C3-O4-C5 -180°; C3-O4-C5-C6 -176°; O4-C5-C6-F7 -178°	13.7

COCOCC=O:

conformer	shape	energy above the lowest (kJ/mol)
1	C1-O2-C3-O4 -75°; O2-C3-O4-C5 -68°; C3-O4-C5-C6 79°; O4-C5-C6-O7 -159°	0.0
2	C1-O2-C3-O4 -67°; O2-C3-O4-C5 -65°; C3-O4-C5-C6 -178°; O4-C5-C6-O7 177°	0.3
3	C1-O2-C3-O4 -67°; O2-C3-O4-C5 -64°; C3-O4-C5-C6 -173°; O4-C5-C6-O7 -177°	0.3
4	C1-O2-C3-O4 68°; O2-C3-O4-C5 67°; C3-O4-C5-C6 77°; O4-C5-C6-O7 -5°	0.7

COCOCCC(C)=O:

conformer	shape	energy above the lowest (kJ/mol)
1	C1-O2-C3-O4 68°; O2-C3-O4-C5 81°; C3-O4-C5-C6 -69°; O4-C5-C6-C7 84°; C5-C6-C7-C8 -155°	0.0
2	C1-O2-C3-O4 -66°; O2-C3-O4-C5 -68°; C3-O4-C5-C6 -175°; O4-C5-C6-C7 61°; C5-C6-C7-C8 -111°	0.5
3	C1-O2-C3-O4 72°; O2-C3-O4-C5 77°; C3-O4-C5-C6 -158°; O4-C5-C6-C7 62°; C5-C6-C7-C8 53°	3.5
4	C1-O2-C3-O4 -68°; O2-C3-O4-C5 -73°; C3-O4-C5-C6 89°; O4-C5-C6-C7 176°; C5-C6-C7-C8 178°	4.3
5	C1-O2-C3-O4 64°; O2-C3-O4-C5 67°; C3-O4-C5-C6 84°; O4-C5-C6-C7 175°; C5-C6-C7-C8 -180°	6.9

COCOCCO:

conformer	shape	energy above the lowest (kJ/mol)
1	C1-O2-C3-O4 67°; O2-C3-O4-C5 82°; C3-O4-C5-C6 -78°; O4-C5-C6-O7 78°; C5-C6-O7-H17 -62°; hydrogen bond O7-H···O2 1.87 Å	0.0
2	C1-O2-C3-O4 64°; O2-C3-O4-C5 64°; C3-O4-C5-C6 -177°; O4-C5-C6-O7 61°; C5-C6-O7-H17 -55°	3.9
3	C1-O2-C3-O4 69°; O2-C3-O4-C5 67°; C3-O4-C5-C6 -101°; O4-C5-C6-O7 -56°; C5-C6-O7-H17 43°; hydrogen bond O7-H···O4 2.30 Å	8.5
4	C1-O2-C3-O4 178°; O2-C3-O4-C5 80°; C3-O4-C5-C6 -93°; O4-C5-C6-O7 76°; C5-C6-O7-H17 -53°; hydrogen bond O7-H···O2 1.88 Å	10.0
5	C1-O2-C3-O4 -64°; O2-C3-O4-C5 -55°; C3-O4-C5-C6 -45°; O4-C5-C6-O7 86°; C5-C6-O7-H17 -31°; hydrogen bond O7-H···O2 1.95 Å	13.0